Computed positions (bohr), a relaxed molecule. Atoms in the order of the SMILES, hydrogens last

CC(=O)C/C=C\[C@@H](C=O)NC(C)=O

atom x y z
C1 -2.035 -7.047 0.249
C2 -0.446 -4.780 0.902
O3 -0.226 -4.034 3.054
C4 0.780 -3.442 -1.325
C5 3.041 -1.870 -0.683
C6 2.963 0.315 0.569
C7 0.588 1.538 1.550
C8 0.839 1.906 4.373
O9 0.807 3.965 5.361
N10 0.098 3.943 0.373
C11 -1.064 4.050 -1.907
C12 -1.633 6.657 -2.899
O13 -1.598 2.142 -3.096
H14 -3.286 -6.611 -1.328
H15 -0.802 -8.583 -0.359
H16 -3.123 -7.642 1.882
H17 1.241 -4.839 -2.767
H18 -0.690 -2.228 -2.142
H19 4.865 -2.560 -1.305
H20 4.697 1.353 0.905
H21 -1.014 0.280 1.233
H22 1.096 0.155 5.454
H23 0.256 5.487 1.475
H24 -1.089 8.150 -1.594
H25 -3.645 6.787 -3.291
H26 -0.627 6.909 -4.674

Double bonds: C2=O3, C5=C6, C8=O9, C11=O13